# Vibrations of CC(C)(C)c1cccc(Cc2cc(N(N)CN)ccc2/C=N\O)n1, C18H25N5O (calculated, isolated molecules, harmonic)

Vibrational wavenumbers, cm⁻¹: 9, 20, 25, 35, 39, 62, 82, 107, 121, 127, 166, 184, 200, 230, 236, 245, 251, 271, 278, 292, 311, 320, 328, 335, 358, 371, 377, 386, 409, 433, 447, 452, 480, 486, 512, 538, 544, 578, 593, 598, 630, 660, 678, 714, 735, 763, 774, 819, 824, 836, 841, 855, 894, 908, 917, 923, 934, 946, 949, 950, 955, 962, 973, 979, 1005, 1007, 1009, 1038, 1049, 1051, 1078, 1116, 1126, 1163, 1166, 1191, 1203, 1205, 1229, 1244, 1246, 1250, 1264, 1288, 1308, 1315, 1324, 1330, 1336, 1343, 1364, 1392, 1396, 1397, 1420, 1425, 1430, 1456, 1464, 1483, 1489, 1495, 1497, 1499, 1506, 1512, 1526, 1530, 1532, 1606, 1624, 1635, 1648, 1652, 1678, 1687, 3027, 3028, 3032, 3057, 3058, 3099, 3102, 3103, 3105, 3109, 3116, 3128, 3131, 3176, 3181, 3197, 3204, 3219, 3222, 3258, 3432, 3509, 3558, 3602, 3843
Zero-point energy: 1094 kJ/mol
Entropy at 298.15 K (vibrations below 60 cm^-1 counted as 60): 672.0 J/(mol K)
Rotational constants (GHz): 0.398, 0.127, 0.107